**Reaction enthalpies from bond strengths (computed, gas phase, 298.15 K, bond dissociation enthalpies in kJ/mol, from a machine-learned potential, ±3 kJ/mol)**

O=[N+]([O-])c1ccc(C(=CBr)C2CC2)cc1 + hydrogen peroxide (OO) -> O=[N+]([O-])c1ccc(O)cc1 + OC(=CBr)C1CC1; broken C-C in O=[N+]([O-])c1ccc(C(=CBr)C2CC2)cc1 458, O-O in hydrogen peroxide (OO) 210; formed C-O in O=[N+]([O-])c1ccc(O)cc1 472, C-O in OC(=CBr)C1CC1 447; ΔH 668 - 919 = -251 kJ/mol